Conformers, calculated (isolated molecules, atoms numbered as in the SMILES, hydrogens last, ±0.1 kcal/mol):

C[C@H]1CCc2c(c[nH]c2NO)S1:

{"conformer": "1", "shape": "N8-C9-N10-O11 102°; C9-N10-O11-H24 -124°", "relative_energy_kcal_per_mol": 0.00}
{"conformer": "2", "shape": "N8-C9-N10-O11 -102°; C9-N10-O11-H24 124°", "relative_energy_kcal_per_mol": 0.40}
{"conformer": "3", "shape": "N8-C9-N10-O11 62°; C9-N10-O11-H24 116°", "relative_energy_kcal_per_mol": 0.78}
{"conformer": "4", "shape": "N8-C9-N10-O11 -60°; C9-N10-O11-H24 -116°", "relative_energy_kcal_per_mol": 1.28}
{"conformer": "5", "shape": "N8-C9-N10-O11 -82°; C9-N10-O11-H24 -44°", "relative_energy_kcal_per_mol": 1.73}

CP(C)c1ccc(C(F)F)cc1NO:

{"conformer": "1", "shape": "C1-P2-C4-C5 -101°; C6-C7-C8-F9 -149°; C11-C12-N13-O14 -25°; C12-N13-O14-H26 123°", "relative_energy_kcal_per_mol": 0.00}
{"conformer": "2", "shape": "C1-P2-C4-C5 -103°; C6-C7-C8-F9 17°; C11-C12-N13-O14 -24°; C12-N13-O14-H26 -55°", "relative_energy_kcal_per_mol": 2.29}
{"conformer": "3", "shape": "C1-P2-C4-C5 -102°; C6-C7-C8-F9 48°; C11-C12-N13-O14 -24°; C12-N13-O14-H26 -56°", "relative_energy_kcal_per_mol": 2.35}
{"conformer": "4", "shape": "C1-P2-C4-C5 134°; C6-C7-C8-F9 23°; C11-C12-N13-O14 -21°; C12-N13-O14-H26 120°", "relative_energy_kcal_per_mol": 3.39}

CN(CS(C)(=O)=O)C(=O)C[SiH3]:

{"conformer": "1", "shape": "C1-N2-C3-S4 -86°; N2-C3-S4-C5 -66°; C1-N2-C8-O9 180°; N2-C8-C10-Si11 90°", "relative_energy_kcal_per_mol": 0.00}
{"conformer": "2", "shape": "C1-N2-C3-S4 -79°; N2-C3-S4-C5 -72°; C1-N2-C8-O9 174°; N2-C8-C10-Si11 -89°", "relative_energy_kcal_per_mol": 0.18}
{"conformer": "3", "shape": "C1-N2-C3-S4 -80°; N2-C3-S4-C5 -71°; C1-N2-C8-O9 174°; N2-C8-C10-Si11 176°", "relative_energy_kcal_per_mol": 0.46}
{"conformer": "4", "shape": "C1-N2-C3-S4 -84°; N2-C3-S4-C5 -99°; C1-N2-C8-O9 168°; N2-C8-C10-Si11 88°", "relative_energy_kcal_per_mol": 0.60}

O=C(C[N+](=O)[O-])Nc1cccc(F)c1:

{"conformer": "1", "shape": "O1-C2-C3-N4 -146°; C2-C3-N4-O5 116°; O1-C2-N7-C8 1°; C2-N7-C8-C9 0°; hydrogen bond N7-H···O6 1.99 Å", "relative_energy_kcal_per_mol": 0.00}
{"conformer": "2", "shape": "O1-C2-C3-N4 -63°; C2-C3-N4-O5 -53°; O1-C2-N7-C8 171°; C2-N7-C8-C9 -49°", "relative_energy_kcal_per_mol": 4.84}
{"conformer": "3", "shape": "O1-C2-C3-N4 16°; C2-C3-N4-O5 81°; O1-C2-N7-C8 -176°; C2-N7-C8-C9 -64°", "relative_energy_kcal_per_mol": 5.71}

NC/C(=C\c1ccccn1)c1ncn[nH]1:

{"conformer": "1", "shape": "H16-N1-C2-C3 67°; N1-C2-C3-C4 -113°; C3-C4-C5-C6 -154°; C2-C3-C11-N12 156°; hydrogen bond N15-H···N1 2.24 Å", "relative_energy_kcal_per_mol": 0.00}
{"conformer": "2", "shape": "H16-N1-C2-C3 178°; N1-C2-C3-C4 127°; C3-C4-C5-C6 -174°; C2-C3-C11-N12 -161°; hydrogen bond N15-H···N1 2.11 Å", "relative_energy_kcal_per_mol": 0.46}

C=CCC[C@H](N)c1ccc(OC)cc1:

{"conformer": "1", "shape": "C1-C2-C3-C4 -125°; C2-C3-C4-C5 64°; C3-C4-C5-N6 -179°; C4-C5-N6-H23 61°; C4-C5-C7-C8 -108°", "relative_energy_kcal_per_mol": 0.00}
{"conformer": "2", "shape": "C1-C2-C3-C4 -122°; C2-C3-C4-C5 63°; C3-C4-C5-N6 -176°; C4-C5-N6-H23 -178°; C4-C5-C7-C8 61°", "relative_energy_kcal_per_mol": 0.44}
{"conformer": "3", "shape": "C1-C2-C3-C4 -122°; C2-C3-C4-C5 63°; C3-C4-C5-N6 -177°; C4-C5-N6-H23 -179°; C4-C5-C7-C8 -120°", "relative_energy_kcal_per_mol": 0.66}
{"conformer": "4", "shape": "C1-C2-C3-C4 -116°; C2-C3-C4-C5 -174°; C3-C4-C5-N6 -61°; C4-C5-N6-H23 -178°; C4-C5-C7-C8 79°", "relative_energy_kcal_per_mol": 0.88}
{"conformer": "5", "shape": "C1-C2-C3-C4 9°; C2-C3-C4-C5 72°; C3-C4-C5-N6 -178°; C4-C5-N6-H23 178°; C4-C5-C7-C8 -105°", "relative_energy_kcal_per_mol": 1.03}